Calculated conformers (gas phase, atoms numbered as in the SMILES, hydrogens last, ±0.4 kJ/mol)

**C=C(CO/C=C/CC)c1ccccc1**

conformer: shape, energy above the lowest (kJ/mol)
1: C1-C2-C3-O4 -126°; C2-C3-O4-C5 -178°; C3-O4-C5-C6 0°; C5-C6-C7-C8 121°; C1-C2-C9-C10 28°, 0.0
2: C1-C2-C3-O4 -102°; C2-C3-O4-C5 -178°; C3-O4-C5-C6 -1°; C5-C6-C7-C8 -119°; C1-C2-C9-C10 -29°, 0.1
3: C1-C2-C3-O4 102°; C2-C3-O4-C5 178°; C3-O4-C5-C6 1°; C5-C6-C7-C8 -116°; C1-C2-C9-C10 -153°, 0.1
4: C1-C2-C3-O4 -1°; C2-C3-O4-C5 180°; C3-O4-C5-C6 -1°; C5-C6-C7-C8 -120°; C1-C2-C9-C10 -41°, 0.1
5: C1-C2-C3-O4 -142°; C2-C3-O4-C5 68°; C3-O4-C5-C6 5°; C5-C6-C7-C8 118°; C1-C2-C9-C10 35°, 0.4

**C=C(CO/C=C\CC)c1ccccc1**

1: C1-C2-C3-O4 134°; C2-C3-O4-C5 -62°; C3-O4-C5-C6 147°; C5-C6-C7-C8 -115°; C1-C2-C9-C10 -29°, 0.0
2: C1-C2-C3-O4 133°; C2-C3-O4-C5 -66°; C3-O4-C5-C6 142°; C5-C6-C7-C8 104°; C1-C2-C9-C10 148°, 4.2
3: C1-C2-C3-O4 103°; C2-C3-O4-C5 171°; C3-O4-C5-C6 -158°; C5-C6-C7-C8 111°; C1-C2-C9-C10 -153°, 8.1
4: C1-C2-C3-O4 0°; C2-C3-O4-C5 177°; C3-O4-C5-C6 168°; C5-C6-C7-C8 111°; C1-C2-C9-C10 140°, 9.1

**N/C=N\OC(=O)CCO**

1: H10-N1-C2-N3 11°; C2-N3-O4-C5 179°; N3-O4-C5-O6 179°; O4-C5-C7-C8 -177°; C5-C7-C8-O9 -63°; hydrogen bond O9-H···O6 2.16 Å, 0.0
2: H10-N1-C2-N3 -164°; C2-N3-O4-C5 -179°; N3-O4-C5-O6 -1°; O4-C5-C7-C8 170°; C5-C7-C8-O9 64°; hydrogen bond O9-H···O6 2.13 Å, 5.5
3: H10-N1-C2-N3 170°; C2-N3-O4-C5 171°; N3-O4-C5-O6 174°; O4-C5-C7-C8 85°; C5-C7-C8-O9 -85°; hydrogen bond O9-H···N3 1.94 Å, 11.6
4: H10-N1-C2-N3 12°; C2-N3-O4-C5 -177°; N3-O4-C5-O6 179°; O4-C5-C7-C8 -179°; C5-C7-C8-O9 -178°, 13.7

17
N/C=N\OC(=O)CCO conformer 1, 0.0 kJ/mol
N 2.6515 -0.2566 2.2739
C 2.5202 -0.6704 0.9930
N 1.5092 -0.4990 0.2191
O 0.5024 0.1709 0.9849
C -0.6338 0.4339 0.2907
O -1.5209 0.9874 0.8873
C -0.7063 0.0152 -1.1501
C -2.0218 0.4516 -1.7705
O -3.1367 -0.1579 -1.1537
H 1.8356 0.0878 2.7461
H 3.3960 -0.6296 2.8281
H 3.3613 -1.1749 0.5400
H -0.5936 -1.0677 -1.1991
H 0.1461 0.4348 -1.6841
H -2.0412 0.1462 -2.8145
H -2.1043 1.5408 -1.7345
H -3.1635 0.1877 -0.2566

17
N/C=N\OC(=O)CCO conformer 2, 5.5 kJ/mol
N -0.4707 -2.2671 -2.4844
C -0.5751 -2.7539 -1.2207
N -0.4252 -2.1191 -0.1155
O -0.1783 -0.7467 -0.4491
C 0.0179 0.0298 0.6456
O -0.0302 -0.3561 1.7797
C 0.3170 1.4436 0.2181
C 0.3034 2.3914 1.4059
O 1.3154 2.0877 2.3409
H -0.8492 -2.8136 -3.2329
H -0.4647 -1.2708 -2.6004
H -0.7697 -3.8110 -1.1109
H 1.3000 1.4508 -0.2552
H -0.4103 1.7474 -0.5360
H 0.4926 3.4056 1.0607
H -0.6830 2.3728 1.8776
H 1.1101 1.2093 2.6766

17
N/C=N\OC(=O)CCO conformer 3, 11.6 kJ/mol
N -2.0087 0.6884 2.3580
C -0.6928 0.7350 2.0714
N -0.1383 0.4244 0.9531
O -1.1591 -0.0499 0.0806
C -0.7676 -0.2327 -1.2206
O -1.5752 -0.7285 -1.9533
C 0.6127 0.1941 -1.6482
C 1.6920 -0.8593 -1.3710
O 2.2200 -0.8100 -0.0647
H -2.3116 0.8076 3.3033
H -2.6273 0.2468 1.7025
H -0.0207 1.0915 2.8383
H 0.8980 1.1366 -1.1862
H 0.5320 0.3287 -2.7246
H 2.5197 -0.6817 -2.0563
H 1.2884 -1.8524 -1.5923
H 1.5387 -0.4386 0.5100

17
N/C=N\OC(=O)CCO conformer 4, 13.7 kJ/mol
N 0.5624 -2.4186 -2.5719
C 0.3919 -1.0759 -2.5376
N 0.2234 -0.3414 -1.4974
O 0.1920 -1.2141 -0.3651
C -0.0392 -0.5772 0.8183
O -0.0871 -1.2565 1.8058
C -0.2153 0.9138 0.7935
C -0.4457 1.4560 2.1930
O -0.6682 2.8573 2.1709
H 0.3821 -2.9351 -1.7300
H 0.4584 -2.8938 -3.4463
H 0.4335 -0.5412 -3.4754
H 0.6656 1.3621 0.3319
H -1.0496 1.1664 0.1403
H -1.3397 1.0142 2.6239
H 0.3906 1.1963 2.8440
H 0.1451 3.2876 1.9020

**O=C(O)CNC(=O)CC(F)(F)F**

1: O1-C2-O3-H13 0°; O1-C2-C4-N5 -1°; C2-C4-N5-C6 -178°; C4-N5-C6-O7 1°; N5-C6-C8-C9 50°, 0.0
2: O1-C2-O3-H13 1°; O1-C2-C4-N5 -9°; C2-C4-N5-C6 -73°; C4-N5-C6-O7 -10°; N5-C6-C8-C9 42°, 2.9
3: O1-C2-O3-H13 0°; O1-C2-C4-N5 8°; C2-C4-N5-C6 83°; C4-N5-C6-O7 11°; N5-C6-C8-C9 60°, 5.0
4: O1-C2-O3-H13 0°; O1-C2-C4-N5 0°; C2-C4-N5-C6 -179°; C4-N5-C6-O7 0°; N5-C6-C8-C9 179°, 7.1
5: O1-C2-O3-H13 179°; O1-C2-C4-N5 121°; C2-C4-N5-C6 77°; C4-N5-C6-O7 -4°; N5-C6-C8-C9 45°; hydrogen bond O3-H···O7 1.79 Å, 8.1

18
O=C(O)CNC(=O)CC(F)(F)F conformer 1, 0.0 kJ/mol
O -0.5331 2.3119 1.5353
C 0.6362 2.2246 1.2678
O 1.5449 3.1575 1.5822
C 1.2687 1.0685 0.5450
N 0.2552 0.0941 0.2474
C 0.5943 -1.0620 -0.3605
O 1.7448 -1.3337 -0.6520
C -0.5307 -2.0502 -0.6286
C -1.7439 -1.4766 -1.3100
F -2.5983 -2.4445 -1.6499
F -2.4155 -0.6230 -0.5166
F -1.4259 -0.8104 -2.4220
H 1.0736 3.8646 2.0409
H 2.0561 0.6441 1.1684
H 1.7548 1.4366 -0.3599
H -0.6980 0.3275 0.4737
H -0.1232 -2.8276 -1.2676
H -0.8601 -2.5015 0.3064

18
O=C(O)CNC(=O)CC(F)(F)F conformer 2, 2.9 kJ/mol
O -0.5578 2.4398 0.8667
C -1.4378 1.6959 1.1997
O -2.6289 2.1048 1.6687
C -1.3632 0.1825 1.1806
N -0.1834 -0.2899 0.5147
C -0.1215 -0.1979 -0.8396
O -1.0831 0.1033 -1.5175
C 1.2272 -0.4686 -1.4859
C 2.0060 -1.6361 -0.9434
F 2.4107 -1.4325 0.3261
F 1.2971 -2.7653 -0.9511
F 3.1071 -1.8458 -1.6681
H -2.6151 3.0700 1.6600
H -2.2482 -0.1972 0.6762
H -1.3787 -0.1772 2.2076
H 0.6731 -0.3581 1.0340
H 1.0455 -0.6472 -2.5413
H 1.8510 0.4196 -1.3876

18
O=C(O)CNC(=O)CC(F)(F)F conformer 3, 5.0 kJ/mol
O 0.8065 -1.6086 -1.5023
C 1.7968 -1.0978 -1.0591
O 3.0312 -1.6147 -1.1887
C 1.8444 0.2180 -0.3119
N 0.5339 0.7308 -0.0266
C -0.1308 0.2642 1.0674
O 0.3996 -0.4189 1.9193
C -1.5716 0.7274 1.2194
C -2.4845 0.3527 0.0816
F -3.7440 0.7015 0.3568
F -2.1489 0.9827 -1.0620
F -2.4696 -0.9527 -0.1691
H 2.9366 -2.4366 -1.6864
H 2.3794 0.0673 0.6223
H 2.4061 0.9320 -0.9122
H -0.0152 1.0732 -0.7959
H -1.6088 1.8108 1.3246
H -1.9612 0.2688 2.1228

18
O=C(O)CNC(=O)CC(F)(F)F conformer 4, 7.1 kJ/mol
O 3.0855 -0.5221 0.8046
C 2.6827 -1.1807 -0.1190
O 3.4293 -2.0759 -0.7769
C 1.2905 -1.1065 -0.6810
N 0.5408 -0.1387 0.0710
C -0.7585 0.1000 -0.2270
O -1.3354 -0.4754 -1.1270
C -1.4088 1.1420 0.6681
C -2.8469 1.4252 0.3180
F -3.6209 0.3498 0.4391
F -3.3321 2.3568 1.1576
F -2.9839 1.9029 -0.9166
H 4.3035 -2.0695 -0.3667
H 1.3470 -0.8405 -1.7375
H 0.8318 -2.0952 -0.6337
H 1.0212 0.3350 0.8181
H -0.8635 2.0827 0.6039
H -1.3823 0.8099 1.7052

**CC/C(O)=C/N(C)C**

1: C1-C2-C3-O4 -62°; C2-C3-O4-H14 179°; C3-C5-N6-C7 118°, 0.0
2: C1-C2-C3-O4 179°; C2-C3-O4-H14 -180°; C3-C5-N6-C7 118°, 1.2

**CC/C(O)=C\N(C)C**

1: C1-C2-C3-O4 -70°; C2-C3-O4-H14 178°; C3-C5-N6-C7 128°, 0.0
2: C1-C2-C3-O4 68°; C2-C3-O4-H14 7°; C3-C5-N6-C7 113°, 6.3
3: C1-C2-C3-O4 72°; C2-C3-O4-H14 -172°; C3-C5-N6-C7 -133°, 16.0
4: C1-C2-C3-O4 74°; C2-C3-O4-H14 -37°; C3-C5-N6-C7 -1°, 23.0